# Computed geometry of NN(CSc1cc(Cl)ncn1)/C(=C/F)c1cncnn1, C10H9ClFN7S (isolated molecules, Å, at the energy minimum)

Rotational constants (GHz): 0.465, 0.243, 0.220

29
C10H9ClFN7S
H -3.00 1.61 2.00
H -1.63 2.34 -1.49
H 0.84 0.19 2.28
H 2.73 2.23 0.56
C 1.46 -2.35 1.12
C -0.65 2.31 -1.05
N -1.71 -0.88 0.39
H -1.51 -2.47 -1.06
N -1.04 1.01 2.28
N 0.48 -2.26 -0.99
C -0.48 -0.84 0.90
C 1.75 2.25 0.10
N 0.98 3.29 0.41
C -0.22 3.29 -0.17
H 2.18 -3.07 0.74
H 1.86 -0.87 -1.67
N -2.62 0.01 0.80
C 0.26 1.28 -1.30
N 1.46 1.24 -0.72
C -2.25 0.90 1.70
F 1.63 -2.05 2.41
C 0.50 -1.81 0.37
Cl -1.28 4.58 0.24
C 0.93 -1.34 -1.98
S -0.23 0.03 -2.43
H -0.65 -3.88 -1.00
N -0.69 -2.96 -1.41
C -0.15 0.13 1.86
H 1.05 -1.88 -2.91